Conformers, calculated (isolated molecules, atoms numbered as in the SMILES, hydrogens last, machine-learned potential, ±0.4 kJ/mol)

CC(=O)O[C@H]1CC(=O)N(C(C)C)C1

conformer: shape | ΔE (kJ/mol)
- 1: C1-C2-O4-C5 -179°; C2-O4-C5-C6 170°; C7-N9-C10-C11 116° | 0.0
- 2: C1-C2-O4-C5 -178°; C2-O4-C5-C6 170°; C7-N9-C10-C11 112° | 0.1
- 3: C1-C2-O4-C5 -178°; C2-O4-C5-C6 80°; C7-N9-C10-C11 -114° | 2.0
- 4: C1-C2-O4-C5 -179°; C2-O4-C5-C6 172°; C7-N9-C10-C11 -142° | 3.0

N#C/C=C/[C@H](N)O

- 1: C3-C4-C5-N6 128°; C4-C5-N6-H11 -66°; C4-C5-O7-H13 -171° | 0.0
- 2: C3-C4-C5-N6 117°; C4-C5-N6-H11 80°; C4-C5-O7-H13 162° | 0.8
- 3: C3-C4-C5-N6 136°; C4-C5-N6-H11 -58°; C4-C5-O7-H13 70° | 1.1
- 4: C3-C4-C5-N6 -124°; C4-C5-N6-H11 -63°; C4-C5-O7-H13 -60° | 4.8
- 5: C3-C4-C5-N6 10°; C4-C5-N6-H11 -178°; C4-C5-O7-H13 65° | 5.8

O=C(O)N(c1ccc([N+](=O)[O-])cc1)c1cccs1

- 1: O1-C2-O3-H19 0°; O1-C2-N4-C5 3°; C2-N4-C5-C6 32°; C7-C8-N9-O10 0°; C2-N4-C14-C15 75° | 0.0
- 2: O1-C2-O3-H19 1°; O1-C2-N4-C5 -1°; C2-N4-C5-C6 179°; C7-C8-N9-O10 1°; C2-N4-C14-C15 -92° | 1.9
- 3: O1-C2-O3-H19 0°; O1-C2-N4-C5 -179°; C2-N4-C5-C6 100°; C7-C8-N9-O10 1°; C2-N4-C14-C15 177° | 2.4
- 4: O1-C2-O3-H19 -179°; O1-C2-N4-C5 -4°; C2-N4-C5-C6 -36°; C7-C8-N9-O10 0°; C2-N4-C14-C15 -71° | 12.4
- 5: O1-C2-O3-H19 -178°; O1-C2-N4-C5 5°; C2-N4-C5-C6 32°; C7-C8-N9-O10 -1°; C2-N4-C14-C15 -105° | 14.6